Conformers, computed (isolated molecules, atoms numbered as in the SMILES, hydrogens last, ±0.1 kcal/mol):

N#Cc1ccc([C@@H](O)C(=O)CCF)cc1:

conformer: shape | ΔE (kcal/mol)
1: C5-C6-C7-O8 -38°; C6-C7-O8-H19 128°; C6-C7-C9-O10 -125°; C7-C9-C11-C12 83°; C9-C11-C12-F13 -67°; hydrogen bond O8-H···O10 1.96 Å | 0.00
2: C5-C6-C7-O8 142°; C6-C7-O8-H19 127°; C6-C7-C9-O10 -124°; C7-C9-C11-C12 173°; C9-C11-C12-F13 -180°; hydrogen bond O8-H···O10 1.97 Å | 0.21
3: C5-C6-C7-O8 -52°; C6-C7-O8-H19 120°; C6-C7-C9-O10 -118°; C7-C9-C11-C12 -140°; C9-C11-C12-F13 67°; hydrogen bond O8-H···O10 1.98 Å | 0.25
4: C5-C6-C7-O8 122°; C6-C7-O8-H19 126°; C6-C7-C9-O10 -121°; C7-C9-C11-C12 46°; C9-C11-C12-F13 54°; hydrogen bond O8-H···O10 1.96 Å | 1.18
5: C5-C6-C7-O8 172°; C6-C7-O8-H19 171°; C6-C7-C9-O10 88°; C7-C9-C11-C12 -104°; C9-C11-C12-F13 60° | 1.34

N#Cc1ccc([C@@H](O)C(=O)Cc2ccco2)cc1:

1: C5-C6-C7-O8 -50°; C6-C7-O8-H22 123°; C6-C7-C9-O10 -119°; C7-C9-C11-C12 48°; C9-C11-C12-C13 -124°; hydrogen bond O8-H···O10 1.97 Å | 0.00
2: C5-C6-C7-O8 -36°; C6-C7-O8-H22 120°; C6-C7-C9-O10 -117°; C7-C9-C11-C12 69°; C9-C11-C12-C13 93°; hydrogen bond O8-H···O10 1.96 Å | 0.20
3: C5-C6-C7-O8 130°; C6-C7-O8-H22 132°; C6-C7-C9-O10 -130°; C7-C9-C11-C12 -83°; C9-C11-C12-C13 128°; hydrogen bond O8-H···O10 1.97 Å | 0.33

N#Cc1ccc(CC(=O)[C@@H](N)O)cc1:

1: C5-C6-C7-C8 78°; C6-C7-C8-O9 -121°; C7-C8-C10-N11 54°; C8-C10-N11-H20 -172°; C8-C10-O12-H22 1°; hydrogen bond O12-H···O9 1.99 Å | 0.00
2: C5-C6-C7-C8 109°; C6-C7-C8-O9 76°; C7-C8-C10-N11 51°; C8-C10-N11-H20 -173°; C8-C10-O12-H22 0°; hydrogen bond O12-H···O9 2.00 Å | 0.05
3: C5-C6-C7-C8 104°; C6-C7-C8-O9 72°; C7-C8-C10-N11 53°; C8-C10-N11-H20 -172°; C8-C10-O12-H22 -1°; hydrogen bond O12-H···O9 2.00 Å | 0.06
4: C5-C6-C7-C8 -73°; C6-C7-C8-O9 20°; C7-C8-C10-N11 65°; C8-C10-N11-H20 71°; C8-C10-O12-H22 -11°; hydrogen bond O12-H···O9 2.01 Å | 0.70